Electron affinities of radicals, calculated (gas phase, 298.15 K, from a machine-learned potential, ±0.6 kcal/mol)

radical                           anion                              electron affinity (kcal/mol)
[CH2]C(=O)c1cccc(NC(=O)CCN)c1     [CH2-]C(=O)c1cccc(NC(=O)CCN)c1     49.4
CC(=O)c1cccc([N]C(=O)CCN)c1       CC(=O)c1cccc([N-]C(=O)CCN)c1       71.3
CC(=O)c1cccc(NC(=O)[CH]CN)c1      CC(=O)c1cccc(NC(=O)[CH-]CN)c1      49.8
CN(CCF)C(=O)[CH]Br                CN(CCF)C(=O)[CH-]Br                46.2
CCCC([NH])(C#N)CCl                CCCC([NH-])(C#N)CCl                51.4
COC(=O)[C]1CCC(C(=O)O)CC1         COC(=O)[C-]1CCC(C(=O)O)CC1         37.9
COC(=O)C1CC[C](C(=O)O)CC1         COC(=O)C1CC[C-](C(=O)O)CC1         39.9
COC(=O)C1CCC(C([O])=O)CC1         COC(=O)C1CCC(C(=O)[O-])CC1         81.7
CSCC=C[S]                         CSCC=C[S-]                         55.5
[NH]Cc1ccc2nc(-c3ccccc3)[nH]c2c1  [NH-]Cc1ccc2nc(-c3ccccc3)[nH]c2c1  25.8
NCc1ccc2c(c1)[N]C(c1ccccc1)=N2    NCc1ccc2nc(-c3ccccc3)[n-]c2c1      74.2
[O]B(O)CCOC1CC1                   [O-]B(O)CCOC1CC1                   69.7
CSC[N]c1cccc(C)c1                 CSC[N-]c1cccc(C)c1                 44.9
[C]#CN(O)c1ccco1                  [C-]#CN(O)c1ccco1                  61.0
C#CN([O])c1ccco1                  C#CN([O-])c1ccco1                  37.5